Enthalpies of isomers (computed, isolated molecules, 298.15 K)

**C7H13F2OP (±0.2 kcal/mol)**

isomer	ΔH relative to the lowest isomer listed (kcal/mol)
COC[P@](C)[C@@H]1C[C@@H]1C(F)F	0.8
COC[P@](C)[C@H]1C[C@H]1C(F)F	0.7
COC[P@](C)[C@@H]1C[C@H]1C(F)F	0.2
COC[P@](C)[C@H]1C[C@@H]1C(F)F	0.0

**C9H17ClOSi (±0.2 kcal/mol)**

isomer	ΔH relative to the lowest isomer listed (kcal/mol)
C=C[C@H](CCl)O/C=C\[Si](C)(C)C	0.2
C=C[C@H](CCl)O/C=C/[Si](C)(C)C	0.0

**C13H15ClOS (±0.3 kcal/mol)**

isomer	ΔH relative to the lowest isomer listed (kcal/mol)
C=C[C@H](CCO)S/C=C\c1ccc(Cl)cc1	0.6
C=C[C@H](CCO)S/C=C/c1ccc(Cl)cc1	0.0

**C12H13NO3 (±0.7 kcal/mol)**

isomer	ΔH relative to the lowest isomer listed (kcal/mol)
O=[N+]([O-])c1ccc(CC=C=CCCO)cc1	100.9
C=C(CO/C=C\C)c1ccc([N+](=O)[O-])cc1	94.6
CC(=O)CCC(=O)C(=O)Cc1ccncc1	8.8
C=CCC(=O)OC(=O)Cc1ccc(N)cc1	0.0

**C9H6FNO3 (±0.6 kcal/mol)**

isomer	ΔH relative to the lowest isomer listed (kcal/mol)
COC(=O)c1cc2ocnc2cc1F	2.0
NC(=O)C(=O)C(=O)c1ccc(F)cc1	0.0

**C7H13NS (±0.19 kcal/mol)**

isomer	ΔH relative to the lowest isomer listed (kcal/mol)
C1CN[C@H]2CCS[C@H]2C1	1.2
C1CN[C@H]2CCS[C@@H]2C1	0.0

**C16H14F3NO3S (±0.3 kcal/mol)**

isomer	ΔH relative to the lowest isomer listed (kcal/mol)
C#C/C(=C/c1c(OC(F)(F)F)ccc(OC)c1/C=N\O)SC1CC1	1.2
C#C/C(=C\c1c(OC(F)(F)F)ccc(OC)c1/C=N\O)SC1CC1	0.7
C#C/C(=C/c1c(OC(F)(F)F)ccc(OC)c1/C=N/O)SC1CC1	0.2
C#C/C(=C\c1c(OC(F)(F)F)ccc(OC)c1/C=N/O)SC1CC1	0.0

**C10H10N2 (±0.2 kcal/mol)**

isomer	ΔH relative to the lowest isomer listed (kcal/mol)
CC#C[C@H]1N[C@H]1c1ccncc1	1.7
CC#C[C@H]1N[C@@H]1c1ccncc1	0.0